Computed geometry and vibrations of N[C@H]1CC[C@H](Oc2ccccc2)C1, C11H15NO (gas phase, Å, at the energy minimum)

28
N[C@H]1CC[C@H](Oc2ccccc2)C1
N -1.082 0.339 3.573
C -1.268 0.799 2.192
C -0.359 2.003 1.949
C 1.003 1.361 1.700
C 0.675 0.181 0.798
O 0.659 0.693 -0.538
C 0.557 -0.197 -1.561
C 0.454 -1.577 -1.404
C 0.372 -2.391 -2.534
C 0.388 -1.848 -3.809
C 0.487 -0.465 -3.956
C 0.570 0.356 -2.844
C -0.732 -0.278 1.232
H -1.634 -0.493 3.739
H -1.418 1.042 4.220
H -2.312 1.036 1.967
H -0.688 2.540 1.059
H -0.364 2.697 2.790
H 1.732 2.021 1.235
H 1.407 0.986 2.639
H 1.424 -0.610 0.859
H 0.430 -2.027 -0.424
H 0.293 -3.461 -2.403
H 0.323 -2.487 -4.677
H 0.500 -0.025 -4.943
H 0.651 1.430 -2.941
H -1.366 -0.377 0.352
H -0.700 -1.249 1.729

Harmonic vibrations (cm^-1): 31, 56, 87, 120, 188, 230, 288, 302, 358, 409, 421, 430, 476, 522, 583, 622, 657, 704, 743, 764, 813, 834, 843, 859, 878, 894, 899, 927, 967, 978, 995, 996, 1014, 1042, 1044, 1053, 1073, 1104, 1113, 1170, 1191, 1195, 1214, 1226, 1258, 1275, 1298, 1326, 1333, 1351, 1353, 1360, 1391, 1393, 1397, 1471, 1478, 1490, 1495, 1532, 1634, 1652, 1658, 3010, 3052, 3057, 3062, 3079, 3106, 3111, 3134, 3182, 3188, 3203, 3210, 3220, 3492, 3578
Zero-point energy: 153.2 kcal/mol
Entropy at 298.15 K (vibrations below 60 cm^-1 counted as 60): 440.9 J/(mol K)
Rotational constants (GHz): 2.235, 0.403, 0.370